Computed electron affinities of radicals (gas phase, 298.15 K, from a machine-learned potential, ±0.5 kcal/mol)

| radical | anion | electron affinity (kcal/mol) |
| --- | --- | --- |
| [CH2]C(=O)Oc1ccc2cccc(CC)c2c1 | [CH2-]C(=O)Oc1ccc2cccc(CC)c2c1 | 53.0 |
| [O]C(C(Cl)c1ccc(Br)cn1)n1cnnc1Cn1nccn1 | [O-]C(C(Cl)c1ccc(Br)cn1)n1cnnc1Cn1nccn1 | 90.6 |
| [CH2]C(=O)OCC(CC=O)B(O)O | [CH2-]C(=O)OCC(CC=O)B(O)O | 58.5 |
| CC(=O)OCC([CH]C=O)B(O)O | CC(=O)OCC([CH-]C=O)B(O)O | 58.1 |
| CC(=O)OCC(CC=O)B([O])O | CC(=O)OCC(CC=O)B([O-])O | 86.3 |
| [O]CN1CCOC(F)C1 | [O-]CN1CCOC(F)C1 | 55.1 |
| [CH2]C(=O)Oc1ccc(OC)nn1 | [CH2-]C(=O)Oc1ccc(OC)nn1 | 55.9 |
| [O]CCC(O)CC1CC1 | [O-]CCC(O)CC1CC1 | 59.8 |
| [O]C(CCO)CC1CC1 | [O-]C(CCO)CC1CC1 | 62.5 |
| [C]#Cc1nc(P(C)CCCO)n[nH]1 | [C-]#Cc1nc(P(C)CCCO)n[nH]1 | 92.8 |
| C#Cc1nc(P(C)CCC[O])n[nH]1 | C#Cc1nc(P(C)CCC[O-])n[nH]1 | 45.7 |
| C#CC1=NC(P(C)CCCO)=N[N]1 | C#Cc1nc(P(C)CCCO)n[n-]1 | 85.7 |
| CON=C(C(C)[NH])n1ncnc1C(=O)OC | CON=C(C(C)[NH-])n1ncnc1C(=O)OC | 32.5 |